Geometry, calculated (gas phase, Å, at the energy minimum)

29
C10H16O2S
H -4.48 1.24 -2.54
H -2.86 1.08 -3.26
O -0.95 1.29 -1.53
H -0.16 -1.37 1.36
H 1.85 -2.59 0.46
H -3.21 2.44 -2.19
H -2.28 -0.89 0.44
C 2.16 0.04 1.34
H -0.13 -2.20 -0.97
H 0.54 -0.67 -1.52
C -1.77 0.67 -0.91
H 0.28 2.18 2.34
C -0.11 -0.65 0.53
H 0.81 1.24 0.19
H 2.11 -0.65 2.19
H 2.36 -2.32 -1.20
O -3.07 0.60 -1.25
C 0.01 1.14 2.17
C 1.91 -1.84 -0.33
S -1.77 1.05 1.77
H 0.19 0.58 3.09
C -1.53 -0.11 0.36
C 0.76 0.52 1.00
C 2.78 -0.68 0.14
H 3.78 -1.04 0.40
C -3.42 1.40 -2.39
C 0.50 -1.36 -0.67
H 2.79 0.88 1.65
H 2.91 0.04 -0.68
SMILES: COC(=O)[C@@H]1SC[C@H]2CCCC[C@@H]21

33
C9H18N2O3S
O 2.29 1.71 -2.17
H 1.75 -1.36 -0.06
H 2.08 0.33 1.81
C 0.80 1.15 -0.46
C -1.70 -0.80 1.37
O 3.08 0.36 -0.56
N 0.77 -1.31 0.17
N -2.21 -2.50 -0.94
H -4.12 -1.52 -0.99
H -0.42 1.97 2.42
H -2.29 -2.77 -1.91
H -1.15 -1.74 1.38
H -1.76 -0.42 2.40
H -2.51 -3.30 -0.40
O -1.02 0.14 0.55
H 3.54 2.34 -3.62
C 2.18 1.00 -1.04
C 0.40 0.04 0.53
C -3.09 -1.35 -0.68
C 3.61 1.72 -2.73
H 0.20 -1.64 -0.60
C -3.09 -0.99 0.80
H 0.63 -0.22 2.66
C 0.61 1.89 2.10
S 0.79 2.72 0.49
H -2.70 -0.51 -1.25
H -3.67 -0.07 0.93
H 4.32 2.14 -2.02
H 0.06 1.21 -1.26
H 1.26 2.39 2.82
H -3.59 -1.76 1.38
H 3.92 0.71 -2.99
C 1.00 0.44 1.87
SMILES: COC(=O)[C@@H]1SCC[C@@]1(N)OCCCN

30
C10H16O3S
H 1.65 -0.75 0.78
H 0.24 -3.25 -2.49
H 2.73 3.46 1.93
H 1.58 -1.13 -2.32
C -2.08 -1.11 0.97
H -2.53 -0.25 0.49
H -2.57 -2.25 -0.77
O 1.86 -0.13 0.08
C -0.16 -0.43 -1.24
O 1.20 1.51 2.82
H 1.36 4.08 2.87
C 0.69 1.80 1.77
C -0.45 -1.88 -0.81
C -0.17 0.89 0.92
C -0.27 -2.30 -2.28
H 0.38 -0.46 -3.44
H -1.05 1.45 0.60
H 0.41 -2.24 -0.24
H 1.73 4.80 1.28
C 0.52 -0.99 -2.50
H -1.10 0.07 -1.52
O 0.85 2.99 1.17
H -1.66 -3.16 0.43
H 0.92 1.38 -0.85
H -2.80 -1.49 1.69
S -0.69 -0.49 1.97
C -1.73 -2.18 -0.06
C 0.64 0.47 -0.32
C 1.73 3.89 1.87
H -1.22 -2.29 -2.81
SMILES: COC(=O)[C@@H]1SCC[C@H]2CC[C@@H]2[C@@H]1O

30
C10H16O3S
H -0.45 -2.19 -0.66
H -3.46 -1.72 -0.71
H 0.75 1.90 -1.98
C -2.52 -1.91 -1.22
C 2.09 1.42 0.13
C 0.76 0.73 0.38
C -1.33 -1.68 -0.27
H 4.58 1.95 0.72
O 2.63 1.48 -0.94
O 2.57 1.99 1.23
H -2.81 0.00 -2.41
H 3.73 3.46 0.33
H 0.14 1.41 0.96
H -1.20 -3.00 1.42
H -1.36 -0.94 -2.81
H -2.58 -2.86 -1.74
C 3.83 2.66 1.06
C -1.28 -0.22 -0.76
H -1.04 -0.06 2.19
C -2.05 -0.67 -2.01
S 1.09 -0.73 1.42
H 0.71 -0.27 -1.51
H -1.91 0.43 -0.14
H 4.08 3.05 2.03
C -1.45 -1.96 1.22
O -0.12 1.62 -1.68
C -0.57 -1.04 2.07
H -2.49 -1.82 1.54
H -0.43 -1.45 3.07
C 0.07 0.42 -0.95
SMILES: COC(=O)[C@@H]1SCC[C@H]2CC[C@@H]2[C@H]1O

50
C16H26ClF2NO3S
C 1.12 0.17 -2.24
H -0.99 2.72 -0.79
Cl 1.61 -3.17 -4.42
H -0.77 3.88 2.60
H -3.75 -3.36 2.03
C -0.79 3.08 1.86
H -2.94 2.94 1.55
H -2.78 0.65 1.89
N 1.62 1.52 -2.07
H 0.91 -0.13 -4.41
H -2.70 3.05 -1.04
H 1.37 2.08 -2.88
H -0.27 -1.23 -0.32
C 1.70 -2.19 -1.86
H -0.45 -0.34 2.49
C 0.47 0.49 0.74
F 3.44 -0.66 1.37
C 3.62 -1.11 0.10
H 1.40 0.79 1.24
H 2.63 1.51 -2.00
H -0.02 -2.07 -3.18
H 2.74 -2.45 -2.02
H -1.46 1.69 3.35
H 0.28 1.80 3.19
C -2.06 0.21 1.20
C -2.84 -3.11 2.56
H 2.52 -0.49 -3.76
H -2.02 -3.69 2.13
O -2.49 -1.98 0.23
C 1.61 -0.81 -1.14
H 1.22 -2.99 -1.30
H 0.28 1.25 -0.01
S -2.42 0.82 -0.47
C -0.65 1.76 2.62
O 2.94 -0.35 -0.79
C 0.68 -0.85 0.06
C -0.64 0.48 1.78
H -2.93 -3.31 3.62
H 3.37 -2.17 0.08
H 0.03 0.20 -2.15
C 1.45 -0.54 -3.56
F 4.93 -0.96 -0.16
C -2.39 -1.27 1.19
C 1.06 -1.97 -3.23
H 0.09 3.23 1.22
C -1.98 2.58 -0.36
H -2.17 4.33 0.81
H 1.04 -1.60 0.78
O -2.56 -1.71 2.45
C -2.05 3.26 1.00
SMILES: COC(=O)[C@@H]1SCCCC[C@@H]1CC[C@@]1(OC(F)F)C[C@H](Cl)C[C@@H]1N

50
C16H26ClF2NO3S
H -3.68 2.12 1.04
H 0.57 -4.56 1.02
O 0.66 1.02 -3.60
C -1.75 2.26 0.08
H 2.53 -2.79 -0.22
C -0.59 0.67 -1.64
C -3.26 1.29 -2.29
H -3.96 1.03 -3.08
H 1.22 -0.82 -0.05
C 0.77 -3.52 0.81
F 1.04 1.35 3.45
C -3.13 1.60 0.25
C 0.94 -0.37 0.90
C 2.52 -2.13 1.85
H 1.65 0.45 1.07
O -0.47 2.79 -2.80
H -0.74 0.60 1.80
C 1.71 0.18 3.67
H 3.63 -0.89 0.66
H -2.68 2.14 -2.65
H 2.69 -2.62 2.81
H 4.51 -1.71 1.75
H -3.01 0.57 0.58
O 0.94 -0.88 3.30
H 2.88 -4.08 0.92
H 0.25 -3.13 2.85
C 0.19 -2.61 1.90
C 1.05 1.85 -4.70
H -4.44 2.62 -1.13
C 2.27 -3.19 0.76
H 1.70 1.23 -5.31
C -0.59 1.30 -0.24
H -4.84 0.93 -0.87
S -2.14 -0.13 -2.17
H 1.58 2.73 -4.35
H 0.11 -0.17 -1.66
C -0.15 1.63 -2.72
H 0.32 1.91 -0.19
H 2.67 0.23 3.17
C -0.47 0.20 0.82
H -0.84 -2.33 1.72
H -1.48 2.74 1.02
C 1.15 -1.42 1.99
C -4.00 1.62 -1.00
Cl -0.03 -3.22 -0.78
N 3.63 -1.22 1.62
F 1.88 0.11 5.00
H 0.18 2.16 -5.27
H -1.79 3.05 -0.67
H -1.17 -0.59 0.58
SMILES: COC(=O)[C@@H]1SCCCC[C@H]1CC[C@@]1(OC(F)F)C[C@@H](Cl)C[C@H]1N